## Calculated conformers (gas phase, atoms numbered as in the SMILES, hydrogens last, machine-learned potential, ±0.4 kJ/mol)

### [SiH3]C=C=CCc1cccs1

| conformer | shape | energy above the lowest (kJ/mol) |
| --- | --- | --- |
| 1 | C3-C4-C5-C6 -117°; C4-C5-C6-C7 -128° | 0.0 |
| 2 | C3-C4-C5-C6 120°; C4-C5-C6-C7 124° | 0.1 |
| 3 | C3-C4-C5-C6 118°; C4-C5-C6-C7 126° | 1.0 |
| 4 | C3-C4-C5-C6 124°; C4-C5-C6-C7 -88° | 3.1 |
| 5 | C3-C4-C5-C6 -116°; C4-C5-C6-C7 82° | 7.7 |

### [SiH3]CC=C=C[C@H]1CO1

| conformer | shape | energy above the lowest (kJ/mol) |
| --- | --- | --- |
| 1 | Si1-C2-C3-C4 -107°; C4-C5-C6-C7 153° | 0.0 |
| 2 | Si1-C2-C3-C4 -104°; C4-C5-C6-C7 153° | 0.0 |
| 3 | Si1-C2-C3-C4 -104°; C4-C5-C6-C7 24° | 6.1 |
| 4 | Si1-C2-C3-C4 97°; C4-C5-C6-C7 87° | 11.5 |
| 5 | Si1-C2-C3-C4 -111°; C4-C5-C6-C7 85° | 12.3 |